**Electron affinities of radicals (computed, isolated molecules, 298.15 K, machine-learned potential, ±1.9 kJ/mol)**

radical: anion, electron affinity (kJ/mol)
- [O]CCOC=O: O=COCC[O-], 221
- [C]#CCn1cncn1: [C-]#CCn1cncn1, 358
- CC[N]C(=O)NCC: CC[N-]C(=O)NCC, 225